Bond dissociation enthalpy by substituent, computed (isolated molecules, 298.15 K, ±2 kJ/mol)

| substituent | molecule | product | bond dissociation enthalpy (kJ/mol) |
| --- | --- | --- | --- |
| oxiranyl | C#CCOC(=O)CC1CO1 | C#CCOC(=O)[CH]C1CO1 + [H] | 388 |
| tert-butyl | C#CCOC(=O)CC(C)(C)C | C#CCOC(=O)[CH]C(C)(C)C + [H] | 397 |
| aminomethyl | C#CCOC(=O)CCN | C#CCOC(=O)[CH]CN + [H] | 400 |
| isopropyl | C#CCOC(=O)CC(C)C | C#CCOC(=O)[CH]C(C)C + [H] | 395 |
| ethynyl | C#CCOC(=O)CC#C | C#C[CH]C(=O)OCC#C + [H] | 360 |
| carbamoyl | C#CCOC(=O)CC(N)=O | C#CCOC(=O)[CH]C(N)=O + [H] | 390 |
| amino | C#CCOC(=O)CN | C#CCOC(=O)[CH]N + [H] | 338 |
| mercapto | C#CCOC(=O)CS | C#CCOC(=O)[CH]S + [H] | 351 |

| substituent | molecule | product | bond dissociation enthalpy (kJ/mol) |
| --- | --- | --- | --- |
| acetoxy | CC(=O)OC(Br)Cc1ccc(C(F)(F)F)cc1 | CC(=O)OC(Br)[CH]c1ccc(C(F)(F)F)cc1 + [H] | 377 |
| 2-thienyl | FC(F)(F)c1ccc(CC(Br)c2cccs2)cc1 | FC(F)(F)c1ccc([CH]C(Br)c2cccs2)cc1 + [H] | 370 |
| carbamoyl | NC(=O)C(Br)Cc1ccc(C(F)(F)F)cc1 | NC(=O)C(Br)[CH]c1ccc(C(F)(F)F)cc1 + [H] | 372 |
| mercapto | FC(F)(F)c1ccc(CC(S)Br)cc1 | FC(F)(F)c1ccc([CH]C(S)Br)cc1 + [H] | 371 |
| bromo | FC(F)(F)c1ccc(CC(Br)Br)cc1 | FC(F)(F)c1ccc([CH]C(Br)Br)cc1 + [H] | 371 |
| H | FC(F)(F)c1ccc(CCBr)cc1 | FC(F)(F)c1ccc([CH]CBr)cc1 + [H] | 364 |
| 2-hydroxyethyl | OCCC(Br)Cc1ccc(C(F)(F)F)cc1 | OCCC(Br)[CH]c1ccc(C(F)(F)F)cc1 + [H] | 364 |
| nitro | O=[N+]([O-])C(Br)Cc1ccc(C(F)(F)F)cc1 | O=[N+]([O-])C(Br)[CH]c1ccc(C(F)(F)F)cc1 + [H] | 373 |

| substituent | molecule | product | bond dissociation enthalpy (kJ/mol) |
| --- | --- | --- | --- |
| hydroxy | CC(C)CCCCO | CC(C)C[CH]CCO + [H] | 413 |
| nitro | CC(C)CCCC[N+](=O)[O-] | CC(C)C[CH]CC[N+](=O)[O-] + [H] | 414 |
| acetyl | CC(=O)CCCCC(C)C | CC(=O)CC[CH]CC(C)C + [H] | 415 |
| dimethylamino | CC(C)CCCCN(C)C | CC(C)C[CH]CCN(C)C + [H] | 413 |
| fluoro | CC(C)CCCCF | CC(C)C[CH]CCF + [H] | 413 |
| ethynyl | C#CCCCCC(C)C | C#CCC[CH]CC(C)C + [H] | 413 |
| methylsulfonyl | CC(C)CCCCS(C)(=O)=O | CC(C)C[CH]CCS(C)(=O)=O + [H] | 414 |
| carboxy | CC(C)CCCCC(=O)O | CC(C)C[CH]CCC(=O)O + [H] | 412 |